Tautomeric equilibria, computed (isolated molecules, 298.15 K, ±0.016 to 0.04 eV):

tautomer A	tautomer B	ΔH (A to B) (eV)	ΔG (A to B) (eV)
Sc1cccc(-c2ccccc2)n1	S=c1cccc(-c2ccccc2)[nH]1	0.070	0.086
Cc1c(O)nnc(S(N)(=O)=O)c1NC(=O)N(C)c1nscc1Cl	Cc1c(N=C(O)N(C)c2nscc2Cl)c(S(N)(=O)=O)n[nH]c1=O	0.299	0.270
Cc1c(O)nnc(S(N)(=O)=O)c1NC(=O)N(C)c1nscc1Cl	CC1C(=O)N=NC(S(N)(=O)=O)=C1NC(=O)N(C)c1nscc1Cl	1.126	1.081
Cc1c(O)nnc(S(N)(=O)=O)c1NC(=O)N(C)c1nscc1Cl	CC1C(=O)NN=C(S(N)(=O)=O)C1=NC(=O)N(C)c1nscc1Cl	0.669	0.608
Cc1c(O)nnc(S(N)(=O)=O)c1NC(=O)N(C)c1nscc1Cl	CC1C(O)=NN=C(S(N)(=O)=O)C1=NC(=O)N(C)c1nscc1Cl	1.261	1.222
N#CC1CC=CC(=O)C1	N#CC1C=CCC(=O)C1	0.178	0.163
N#CC1CC=CC(=O)C1	N#CC1C=C(O)C=CC1	0.500	0.503
N#CC1CC=CC(=O)C1	N#CC1C=CCC(O)=C1	0.496	0.487
N#CC1CC=CC(=O)C1	N#CC1C=CC=C(O)C1	0.441	0.444
NC(Br)C(=O)OCc1ccccc1	NC(Br)=C(O)OCc1ccccc1	1.107	1.116
NC(Br)C(=O)OCc1ccccc1	N=C(Br)C(O)OCc1ccccc1	0.878	0.883
CC(C)(C)c1cccc(C=CCC=O)c1	CC(C)(C)c1cccc(C=CC=CO)c1	0.163	0.173
O=C(CCc1ccccc1)Nc1ccccc1	OC(CCc1ccccc1)=Nc1ccccc1	0.503	0.498
O=C(CCc1ccccc1)Nc1ccccc1	OC(=CCc1ccccc1)Nc1ccccc1	1.077	1.063
COCOC(=O)C(O)S(C)(=O)=O	COCOC(O)C(=O)S(C)(=O)=O	0.863	0.837
COCOC(=O)C(O)S(C)(=O)=O	COCOC(O)=C(O)S(C)(=O)=O	0.893	0.886
CN(C)C1CN=NN1	CN(C)C1CNN=N1	0.093	0.081
COCOC(=O)C(O)[N+](=O)[O-]	COCOC(O)C(=O)[N+](=O)[O-]	0.720	0.714
COCOC(=O)C(O)[N+](=O)[O-]	COCOC(=O)C(O)=[N+]([O-])O	0.324	0.355
COCOC(=O)C(O)[N+](=O)[O-]	COCOC(O)=C(O)[N+](=O)[O-]	0.640	0.682
O=C1OC(S)CC1CO	OCC1=C(O)OC(S)C1	1.043	1.017
COC(=O)C1CCCC(F)N1	COC(O)=C1CCCC(F)N1	1.119	1.097
O=[N+]([O-])CC(O)CCl	[O-][N+](O)=CC(O)CCl	0.505	0.509